Bond dissociation enthalpy by substituent (computed, gas phase, 298.15 K, ±2 kJ/mol)

substituent,molecule,product,bond dissociation enthalpy (kJ/mol)
formyl,O=Cc1cccc(NC(=O)Cc2ccccc2)c1,O=Cc1cc[c]c(NC(=O)Cc2ccccc2)c1 + [H],474
H,O=C(Cc1ccccc1)Nc1ccccc1,O=C(Cc1ccccc1)Nc1[c]cccc1 + [H],475
aminomethyl,NCc1cccc(NC(=O)Cc2ccccc2)c1,NCc1cc[c]c(NC(=O)Cc2ccccc2)c1 + [H],475
ethyl,CCc1cccc(NC(=O)Cc2ccccc2)c1,CCc1cc[c]c(NC(=O)Cc2ccccc2)c1 + [H],475
methyl,Cc1cccc(NC(=O)Cc2ccccc2)c1,Cc1cc[c]c(NC(=O)Cc2ccccc2)c1 + [H],475
vinyl,C=Cc1cccc(NC(=O)Cc2ccccc2)c1,C=Cc1cc[c]c(NC(=O)Cc2ccccc2)c1 + [H],475
hydroxymethyl,O=C(Cc1ccccc1)Nc1cccc(CO)c1,O=C(Cc1ccccc1)Nc1[c]ccc(CO)c1 + [H],475
cyano,N#Cc1cccc(NC(=O)Cc2ccccc2)c1,N#Cc1cc[c]c(NC(=O)Cc2ccccc2)c1 + [H],475
ethynyl,C#Cc1cccc(NC(=O)Cc2ccccc2)c1,C#Cc1cc[c]c(NC(=O)Cc2ccccc2)c1 + [H],475
mercapto,O=C(Cc1ccccc1)Nc1cccc(S)c1,O=C(Cc1ccccc1)Nc1[c]ccc(S)c1 + [H],477
chloro,O=C(Cc1ccccc1)Nc1cccc(Cl)c1,O=C(Cc1ccccc1)Nc1[c]ccc(Cl)c1 + [H],477
methylthio,CSc1cccc(NC(=O)Cc2ccccc2)c1,CSc1cc[c]c(NC(=O)Cc2ccccc2)c1 + [H],477
bromo,O=C(Cc1ccccc1)Nc1cccc(Br)c1,O=C(Cc1ccccc1)Nc1[c]ccc(Br)c1 + [H],477
fluoro,O=C(Cc1ccccc1)Nc1cccc(F)c1,O=C(Cc1ccccc1)Nc1[c]ccc(F)c1 + [H],478
amino,Nc1cccc(NC(=O)Cc2ccccc2)c1,Nc1cc[c]c(NC(=O)Cc2ccccc2)c1 + [H],478
methoxy,COc1cccc(NC(=O)Cc2ccccc2)c1,COc1cc[c]c(NC(=O)Cc2ccccc2)c1 + [H],478
hydroxy,O=C(Cc1ccccc1)Nc1cccc(O)c1,O=C(Cc1ccccc1)Nc1[c]ccc(O)c1 + [H],479

substituent,molecule,product,bond dissociation enthalpy (kJ/mol)
H,CSCCc1ccccc1,CSCCc1[c]cccc1 + [H],470
acetyl,CSCCc1cccc(C(C)=O)c1,CSCCc1[c]ccc(C(C)=O)c1 + [H],471
ethyl,CCc1cccc(CCSC)c1,CCc1cc[c]c(CCSC)c1 + [H],471
carbamoyl,CSCCc1cccc(C(N)=O)c1,CSCCc1[c]ccc(C(N)=O)c1 + [H],471
isopropyl,CSCCc1cccc(C(C)C)c1,CSCCc1[c]ccc(C(C)C)c1 + [H],471
aminomethyl,CSCCc1cccc(CN)c1,CSCCc1[c]ccc(CN)c1 + [H],471
methyl,CSCCc1cccc(C)c1,CSCCc1[c]ccc(C)c1 + [H],472
benzyl,CSCCc1cccc(Cc2ccccc2)c1,CSCCc1[c]ccc(Cc2ccccc2)c1 + [H],472
formyl,CSCCc1cccc(C=O)c1,CSCCc1[c]ccc(C=O)c1 + [H],472
tert-butyl,CSCCc1cccc(C(C)(C)C)c1,CSCCc1[c]ccc(C(C)(C)C)c1 + [H],472
vinyl,C=Cc1cccc(CCSC)c1,C=Cc1cc[c]c(CCSC)c1 + [H],472
phenyl,CSCCc1cccc(-c2ccccc2)c1,CSCCc1[c]ccc(-c2ccccc2)c1 + [H],472
methylsulfonyl,CSCCc1cccc(S(C)(=O)=O)c1,CSCCc1[c]ccc(S(C)(=O)=O)c1 + [H],472
ethynyl,C#Cc1cccc(CCSC)c1,C#Cc1cc[c]c(CCSC)c1 + [H],472
carboxy,CSCCc1cccc(C(=O)O)c1,CSCCc1[c]ccc(C(=O)O)c1 + [H],472
cyclopropyl,CSCCc1cccc(C2CC2)c1,CSCCc1[c]ccc(C2CC2)c1 + [H],472
cyano,CSCCc1cccc(C#N)c1,CSCCc1[c]ccc(C#N)c1 + [H],473
trifluoromethyl,CSCCc1cccc(C(F)(F)F)c1,CSCCc1[c]ccc(C(F)(F)F)c1 + [H],473
hydroxymethyl,CSCCc1cccc(CO)c1,CSCCc1[c]ccc(CO)c1 + [H],473
acetoxy,CSCCc1cccc(OC(C)=O)c1,CSCCc1[c]ccc(OC(C)=O)c1 + [H],473
methoxycarbonyl,COC(=O)c1cccc(CCSC)c1,COC(=O)c1cc[c]c(CCSC)c1 + [H],473
bromo,CSCCc1cccc(Br)c1,CSCCc1[c]ccc(Br)c1 + [H],473
mercapto,CSCCc1cccc(S)c1,CSCCc1[c]ccc(S)c1 + [H],473
methylthio,CSCCc1cccc(SC)c1,CSCCc1[c]ccc(SC)c1 + [H],474
acetamido,CSCCc1cccc(NC(C)=O)c1,CSCCc1[c]ccc(NC(C)=O)c1 + [H],474
chloro,CSCCc1cccc(Cl)c1,CSCCc1[c]ccc(Cl)c1 + [H],474
amino,CSCCc1cccc(N)c1,CSCCc1[c]ccc(N)c1 + [H],475
fluoro,CSCCc1cccc(F)c1,CSCCc1[c]ccc(F)c1 + [H],475
methoxy,COc1cccc(CCSC)c1,COc1cc[c]c(CCSC)c1 + [H],475
nitro,CSCCc1cccc([N+](=O)[O-])c1,CSCCc1[c]ccc([N+](=O)[O-])c1 + [H],475
hydroxy,CSCCc1cccc(O)c1,CSCCc1[c]ccc(O)c1 + [H],475
dimethylamino,CSCCc1cccc(N(C)C)c1,CSCCc1[c]ccc(N(C)C)c1 + [H],475

substituent,molecule,product,bond dissociation enthalpy (kJ/mol)
cyclopropyl,ClCCc1cccc(C2CC2)c1,[CH2]Cl + [CH2]c1cccc(C2CC2)c1,319
trifluoromethyl,FC(F)(F)c1cccc(CCCl)c1,[CH2]c1cccc(C(F)(F)F)c1 + [CH2]Cl,320
cyano,N#Cc1cccc(CCCl)c1,[CH2]c1cccc(C#N)c1 + [CH2]Cl,320
fluoro,Fc1cccc(CCCl)c1,[CH2]c1cccc(F)c1 + [CH2]Cl,320
formyl,O=Cc1cccc(CCCl)c1,[CH2]c1cccc(C=O)c1 + [CH2]Cl,321
chloro,ClCCc1cccc(Cl)c1,[CH2]Cl + [CH2]c1cccc(Cl)c1,321
bromo,ClCCc1cccc(Br)c1,[CH2]Cl + [CH2]c1cccc(Br)c1,321
methylthio,CSc1cccc(CCCl)c1,[CH2]c1cccc(SC)c1 + [CH2]Cl,321
methoxy,COc1cccc(CCCl)c1,[CH2]c1cccc(OC)c1 + [CH2]Cl,321
vinyl,C=Cc1cccc(CCCl)c1,[CH2]c1cccc(C=C)c1 + [CH2]Cl,321
aminomethyl,NCc1cccc(CCCl)c1,[CH2]c1cccc(CN)c1 + [CH2]Cl,321
mercapto,Sc1cccc(CCCl)c1,[CH2]c1cccc(S)c1 + [CH2]Cl,321
nitro,O=[N+]([O-])c1cccc(CCCl)c1,[CH2]c1cccc([N+](=O)[O-])c1 + [CH2]Cl,321
hydroxymethyl,OCc1cccc(CCCl)c1,[CH2]c1cccc(CO)c1 + [CH2]Cl,321
hydroxy,Oc1cccc(CCCl)c1,[CH2]c1cccc(O)c1 + [CH2]Cl,321
H,ClCCc1ccccc1,[CH2]Cl + [CH2]c1ccccc1,321
acetyl,CC(=O)c1cccc(CCCl)c1,[CH2]c1cccc(C(C)=O)c1 + [CH2]Cl,321
tert-butyl,CC(C)(C)c1cccc(CCCl)c1,[CH2]c1cccc(C(C)(C)C)c1 + [CH2]Cl,321
benzyl,ClCCc1cccc(Cc2ccccc2)c1,[CH2]Cl + [CH2]c1cccc(Cc2ccccc2)c1,321
methyl,Cc1cccc(CCCl)c1,[CH2]c1cccc(C)c1 + [CH2]Cl,321
isopropyl,CC(C)c1cccc(CCCl)c1,[CH2]c1cccc(C(C)C)c1 + [CH2]Cl,321
ethynyl,C#Cc1cccc(CCCl)c1,C#Cc1cccc([CH2])c1 + [CH2]Cl,321
carboxy,O=C(O)c1cccc(CCCl)c1,[CH2]c1cccc(C(=O)O)c1 + [CH2]Cl,322
ethyl,CCc1cccc(CCCl)c1,[CH2]c1cccc(CC)c1 + [CH2]Cl,322
methylsulfonyl,CS(=O)(=O)c1cccc(CCCl)c1,[CH2]c1cccc(S(C)(=O)=O)c1 + [CH2]Cl,322
methoxycarbonyl,COC(=O)c1cccc(CCCl)c1,[CH2]c1cccc(C(=O)OC)c1 + [CH2]Cl,322
phenyl,ClCCc1cccc(-c2ccccc2)c1,[CH2]Cl + [CH2]c1cccc(-c2ccccc2)c1,322
carbamoyl,NC(=O)c1cccc(CCCl)c1,[CH2]c1cccc(C(N)=O)c1 + [CH2]Cl,322
amino,Nc1cccc(CCCl)c1,[CH2]c1cccc(N)c1 + [CH2]Cl,322
acetoxy,CC(=O)Oc1cccc(CCCl)c1,[CH2]c1cccc(OC(C)=O)c1 + [CH2]Cl,322
acetamido,CC(=O)Nc1cccc(CCCl)c1,[CH2]c1cccc(NC(C)=O)c1 + [CH2]Cl,322
dimethylamino,CN(C)c1cccc(CCCl)c1,[CH2]c1cccc(N(C)C)c1 + [CH2]Cl,324